**Reaction thermochemistry, calculated (gas phase, 298.15 K, ±0.03 eV)**

reaction: type, ΔH (eV), Gibbs energy of reaction (eV)
C=CC(OC=N)OC(F)(F)F + Br -> CC(Br)C(OC=N)OC(F)(F)F: addition of hydrogen bromide to the C=C bond, -0.846, -0.366
[N-]=[N+]=NC(=O)CC(F)F -> O=C=NCC(F)F + N#N: rearrangement of the acyl azide to the isocyanate, -2.332, -2.803
CS(=O)CSCC(F)F + C -> CCSCS(C)=O + FCF: exchange of groups with methane, 0.377, 0.285
C[N+](C)([O-])CCC=O + CN -> CN=CCC[N+](C)(C)[O-] + O: imine formation with methylamine, -0.212, -0.166